Geometry (computed, gas phase, Å, at the energy minimum)

25
C9H10N4OS
C -0.06 -1.90 -1.72
H -3.33 0.49 -3.22
H -2.08 2.57 -1.61
H -0.56 1.42 2.15
N -1.25 0.86 0.31
N -2.46 2.23 -2.48
C -0.08 -1.09 -0.60
C -1.08 -0.06 -0.69
N 3.46 -0.79 1.47
H 1.04 0.29 3.44
C 2.86 -0.04 2.42
C -2.89 0.84 -2.30
N 0.73 -1.21 0.50
H 0.57 -2.75 -1.92
O 3.43 0.82 3.06
H 2.90 -1.36 0.85
C -1.80 -0.10 -1.86
H -3.67 0.84 -1.54
H -1.71 2.27 -3.16
C -0.46 0.71 1.34
H 4.39 -0.54 1.19
S -1.24 -1.39 -2.83
H 1.36 -1.41 3.07
C 0.53 -0.33 1.44
C 1.40 -0.39 2.67

Structure: NCc1scc2nc(CC(N)=O)cnc12

17
C6H10Si
H -0.05 -1.30 1.48
C -0.51 0.59 0.43
H 2.15 -0.35 0.98
H 1.05 2.13 0.03
C 0.01 -0.83 0.50
C 1.42 -0.21 0.18
H 2.61 -2.13 -1.41
H -3.91 0.78 0.92
H 1.07 -0.63 -2.49
H -0.39 -1.51 -0.25
C -1.85 1.12 0.57
H 3.27 0.13 -1.86
H -1.97 2.19 0.46
H -2.81 -0.72 0.93
Si 2.13 -0.74 -1.47
C -2.92 0.35 0.82
C 0.70 1.12 0.19

Structure: C=CC1=C[C@H]([SiH3])C1

22
C7H13NO
H -0.44 -1.98 -1.20
H -0.46 2.27 -0.71
H 2.21 -1.21 -0.58
C -0.20 0.13 -0.69
N -2.74 -1.62 0.92
H 1.07 -2.23 0.31
C -2.00 -1.42 0.06
H 2.25 0.99 1.60
H 0.95 2.03 1.03
H 0.43 0.29 -1.57
H -2.28 0.83 0.88
H 2.16 1.42 -0.11
C 1.62 -1.29 0.34
H 0.09 -0.24 1.39
C -1.06 -1.10 -1.02
C -1.07 1.39 -0.56
H 2.33 -1.36 1.17
C 0.72 -0.08 0.52
H -1.83 1.38 -1.35
C 1.56 1.17 0.78
H -1.64 -0.92 -1.92
O -1.67 1.55 0.71

Structure: CC(C)[C@H](CO)CC#N

25
C11H13F
C -1.09 -0.53 1.45
C 2.04 -0.62 0.53
H -0.38 -0.13 2.18
H 4.03 0.17 0.45
C 0.71 -0.29 -1.44
H -0.99 -1.88 -0.24
C -1.33 1.85 0.80
C -0.32 -1.46 0.52
H -0.45 2.09 1.38
H -1.82 -1.14 1.98
H 1.65 0.78 -3.05
H -1.82 2.65 0.27
H -0.22 -0.42 -1.98
C -3.00 0.23 -0.07
F 0.13 -2.53 1.29
C -1.78 0.59 0.73
H 2.15 -1.03 1.52
H -3.75 -0.24 0.56
C 2.96 0.56 -1.36
H -2.76 -0.49 -0.86
C 1.76 0.39 -2.05
H 3.78 1.08 -1.83
H -3.44 1.11 -0.54
C 0.84 -0.79 -0.15
C 3.10 0.05 -0.08

Structure: C=C(C)C[C@H](F)c1ccccc1

22
C8H11N3
C -1.75 -0.38 0.98
H -0.91 0.67 2.49
H 0.29 3.12 -0.69
C 0.84 0.09 -1.37
H 1.91 -1.72 -0.92
C 0.40 0.50 0.96
N 0.52 2.22 -1.07
C -0.84 -1.60 1.08
H -2.00 -0.18 -0.07
N -0.95 0.74 1.48
H 1.32 -1.49 1.33
C 0.55 -1.07 0.69
H -2.68 -0.47 1.54
H 0.76 2.71 -3.14
C 0.58 1.02 -0.42
N 0.95 0.66 -2.62
C 0.91 -1.29 -0.81
C 0.75 1.94 -2.39
H -1.15 -2.44 0.46
H 1.14 0.88 1.66
H -0.83 -1.95 2.12
H 0.21 -1.97 -1.30

Structure: c1nc2c([nH]1)[C@H]1NCC[C@H]1C2

22
C8H11N3
H 2.32 -1.89 0.88
C -0.66 -1.59 -0.48
H -4.16 1.46 -0.86
H 0.16 -0.88 1.33
H -0.38 -1.82 -1.51
H -1.00 -2.50 -0.01
N 1.33 1.28 0.75
H 2.93 0.28 1.71
C 0.46 -0.87 0.28
H 0.78 0.72 -1.15
H 0.93 1.26 1.69
C 1.97 -1.08 0.24
N -3.00 -0.33 -0.78
N -2.08 1.68 -0.38
H 3.23 0.71 0.03
C -1.67 -0.46 -0.45
C -3.21 0.97 -0.71
H 2.31 -1.28 -0.77
C -1.10 0.75 -0.18
H -2.03 2.67 -0.24
C 0.38 0.61 -0.13
C 2.48 0.32 0.72

Structure: c1nc2c([nH]1)[C@H]1NCC[C@@H]1C2